Bond lengths and angles (computed, gas phase, atoms numbered as in the SMILES, hydrogens last):

N[C@]12CNC[C@H](Cl)S[C@H]1[C@H](N/C(O)=N/O)CN2:

bond	length (Å)
N1-C2	1.453
C2-C3	1.525
C3-N4	1.459
N4-C5	1.454
C5-C6	1.519
C6-Cl7	1.784
C6-S8	1.811
S8-C9	1.805
C9-C10	1.526
C10-N11	1.448
N11-C12	1.371
C12-O13	1.337
C12=N14	1.285
N14-O15	1.432
C10-C16	1.527
C16-N17	1.466
C9-C2	1.558
N17-C2	1.476
N1-H18	1.014
N1-H19	1.013
C3-H20	1.092
C3-H21	1.092
N4-H22	1.007
C5-H23	1.096
C5-H24	1.090
C6-H25	1.086
C9-H26	1.095
C10-H27	1.095
N11-H28	1.011
O13-H29	0.967
O15-H30	0.957
C16-H31	1.085
C16-H32	1.093
N17-H33	1.016

angle	value (degrees)
N1-C2-C3	106.5
N1-C2-C9	107.9
N1-C2-N17	113.1
C3-C2-C9	115.0
C3-C2-N17	109.3
C9-C2-N17	105.2
C2-C3-N4	113.0
C3-N4-C5	115.2
N4-C5-C6	111.2
C5-C6-Cl7	108.4
C5-C6-S8	114.7
Cl7-C6-S8	105.5
C6-S8-C9	102.9
S8-C9-C10	116.1

N[C@]12CNC[C@H](Cl)S[C@@H]1[C@H](N/C(O)=N/O)CN2:

bond	length (Å)
N1-C2	1.455
C2-C3	1.532
C3-N4	1.442
N4-C5	1.442
C5-C6	1.532
C6-Cl7	1.819
C6-S8	1.801
S8-C9	1.809
C9-C10	1.544
C10-N11	1.449
N11-C12	1.365
C12-O13	1.338
C12=N14	1.288
N14-O15	1.435
C10-C16	1.549
C16-N17	1.472
C9-C2	1.540
N17-C2	1.457
N1-H18	1.012
N1-H19	1.014
C3-H20	1.092
C3-H21	1.096
N4-H22	1.010
C5-H23	1.092
C5-H24	1.091
C6-H25	1.087
C9-H26	1.092
C10-H27	1.087
N11-H28	1.012
O13-H29	0.967
O15-H30	0.957
C16-H31	1.089
C16-H32	1.088
N17-H33	1.011

angle	value (degrees)
N1-C2-C3	115.3
N1-C2-C9	108.8
N1-C2-N17	107.5
C3-C2-C9	113.3
C3-C2-N17	107.5
C9-C2-N17	103.6
C2-C3-N4	118.2
C3-N4-C5	118.1
N4-C5-C6	117.6
C5-C6-Cl7	107.6
C5-C6-S8	119.5
Cl7-C6-S8	110.3
C6-S8-C9	105.0
S8-C9-C10	109.0

N[C@]12CNC[C@H](Cl)S[C@@H]1[C@H](N/C(O)=N\O)CN2:

bond	length (Å)
N1-C2	1.456
C2-C3	1.533
C3-N4	1.451
N4-C5	1.446
C5-C6	1.541
C6-Cl7	1.785
C6-S8	1.810
S8-C9	1.803
C9-C10	1.535
C10-N11	1.447
N11-C12	1.355
C12-O13	1.349
C12=N14	1.283
N14-O15	1.428
C10-C16	1.558
C16-N17	1.479
C9-C2	1.532
N17-C2	1.458
N1-H18	1.012
N1-H19	1.012
C3-H20	1.094
C3-H21	1.093
N4-H22	1.008
C5-H23	1.093
C5-H24	1.089
C6-H25	1.089
C9-H26	1.094
C10-H27	1.085
N11-H28	1.010
O13-H29	0.963
O15-H30	0.958
C16-H31	1.088
C16-H32	1.088
N17-H33	1.013

angle	value (degrees)
N1-C2-C3	113.9
N1-C2-C9	108.1
N1-C2-N17	106.1
C3-C2-C9	113.7
C3-C2-N17	111.3
C9-C2-N17	103.0
C2-C3-N4	114.5
C3-N4-C5	120.4
N4-C5-C6	118.8
C5-C6-Cl7	107.6
C5-C6-S8	116.6
Cl7-C6-S8	108.8
C6-S8-C9	94.5
S8-C9-C10	115.0

N[C@]12CNC[C@H](Cl)S[C@@H]1[C@@H](N/C(O)=N\O)CN2:

bond	length (Å)
N1-C2	1.448
C2-C3	1.531
C3-N4	1.445
N4-C5	1.441
C5-C6	1.535
C6-Cl7	1.813
C6-S8	1.802
S8-C9	1.805
C9-C10	1.537
C10-N11	1.460
N11-C12	1.361
C12-O13	1.347
C12=N14	1.282
N14-O15	1.428
C10-C16	1.547
C16-N17	1.470
C9-C2	1.540
N17-C2	1.459
N1-H18	1.012
N1-H19	1.012
C3-H20	1.091
C3-H21	1.095
N4-H22	1.010
C5-H23	1.092
C5-H24	1.092
C6-H25	1.086
C9-H26	1.093
C10-H27	1.092
N11-H28	1.009
O13-H29	0.964
O15-H30	0.958
C16-H31	1.086
C16-H32	1.086
N17-H33	1.014

angle	value (degrees)
N1-C2-C3	115.5
N1-C2-C9	109.4
N1-C2-N17	107.1
C3-C2-C9	112.2
C3-C2-N17	108.6
C9-C2-N17	103.2
C2-C3-N4	117.5
C3-N4-C5	118.6
N4-C5-C6	117.9
C5-C6-Cl7	108.0
C5-C6-S8	118.4
Cl7-C6-S8	110.4
C6-S8-C9	104.9
S8-C9-C10	107.7

C[Si](C)(CNc1nn[nH]n1)c1cccc(Br)c1:

bond	length (Å)
C1-Si2	1.863
Si2-C3	1.862
Si2-C4	1.885
C4-N5	1.457
N5-C6	1.366
C6:N7	1.359
N7:N8	1.309
N8:N9	1.311
N9:N10	1.335
Si2-C11	1.876
C11:C12	1.401
C12:C13	1.391
C13:C14	1.390
C14:C15	1.389
C15-Br16	1.890
C15:C17	1.388
N10:C6	1.329
C17:C11	1.401
C1-H18	1.090
C1-H19	1.091
C1-H20	1.090
C3-H21	1.090
C3-H22	1.091
C3-H23	1.090
C4-H24	1.098
C4-H25	1.092
N5-H26	1.009
N9-H27	1.004
C12-H28	1.083
C13-H29	1.081
C14-H30	1.080
C17-H31	1.082

angle	value (degrees)
C1-Si2-C3	111.6
C1-Si2-C4	108.9
C1-Si2-C11	110.6
C3-Si2-C4	109.2
C3-Si2-C11	109.6
C4-Si2-C11	106.8
Si2-C4-N5	110.3
C4-N5-C6	118.7
N5-C6-N7	122.6
N5-C6-N10	124.5
N7-C6-N10	112.9
C6-N7-N8	105.8
N7-N8-N9	106.0
N8-N9-N10	115.2

O=C1OC[C@H](CF)[C@@H]1[N+](=O)[O-]:

bond	length (Å)
O1=C2	1.191
C2-O3	1.344
O3-C4	1.436
C4-C5	1.529
C5-C6	1.511
C6-F7	1.385
C5-C8	1.524
C8-N9	1.498
N9=O10	1.222
N9-O11	1.218
C8-C2	1.533
C4-H12	1.089
C4-H13	1.084
C5-H14	1.091
C6-H15	1.090
C6-H16	1.089
C8-H17	1.083

angle	value (degrees)
O1-C2-O3	124.5
O1-C2-C8	126.1
O3-C2-C8	109.4
C2-O3-C4	111.1
O3-C4-C5	105.3
C4-C5-C6	114.0
C4-C5-C8	102.1
C6-C5-C8	116.0
C5-C6-F7	107.9
C5-C8-N9	110.5
C5-C8-C2	103.1
N9-C8-C2	108.7
C8-N9-O10	116.8
C8-N9-O11	117.1